Enthalpies of homolysis (calculated, isolated molecules, 298.15 K, from a machine-learned potential, ±0.5 kcal/mol)

**C#CC1CC(=O)N(C=O)C1**

bond	radicals formed	enthalpy of homolysis (kcal/mol)
C-H	C#C[C]1CC(=O)N(C=O)C1 + hydrogen atom, [H]	86.5
C-H	C#CC1[CH]C(=O)N(C=O)C1 + hydrogen atom, [H]	96.1
C-H	C#CC1[CH]N(C=O)C(=O)C1 + hydrogen atom, [H]	96.2
C-H	C#CC1CC(=O)N([C]=O)C1 + hydrogen atom, [H]	97.3
C-N	C#CC1C[N]C(=O)C1 + formyl radical, [CH]=O	100.6
C-C	[C]#C + O=CN1C[CH]CC1=O	121.8
C-H	[C]#CC1CC(=O)N(C=O)C1 + hydrogen atom, [H]	133.9

**N#CC(CC1CO1)B(O)O**

bond	radicals formed	enthalpy of homolysis (kcal/mol)
C-C	N#C[CH]B(O)O + [CH2]C1CO1	77.0
C-H	N#C[C](CC1CO1)B(O)O + hydrogen atom, [H]	87.3
C-C	[CH2]C(C#N)B(O)O + [CH]1CO1	97.1
C-H	N#CC([CH]C1CO1)B(O)O + hydrogen atom, [H]	97.6
C-B	N#C[CH]CC1CO1 + O[B]O	97.9
C-H	N#CC(C[C]1CO1)B(O)O + hydrogen atom, [H]	103.5
C-H	N#CC(CC1[CH]O1)B(O)O + hydrogen atom, [H]	105.2
O-H	N#CC(CC1CO1)B([O])O + hydrogen atom, [H]	116.2
C-C	[C]#N + OB(O)[CH]CC1CO1	117.0
B-O	N#CC([B]O)CC1CO1 + hydroxyl radical, [OH]	150.3

**O=[N+]([O-])CCC(Cl)OC(F)(F)F**

bond	radicals formed	enthalpy of homolysis (kcal/mol)
C-N	O=[N+][O-] + [CH2]CC(Cl)OC(F)(F)F	60.8
C-Cl	O=[N+]([O-])CC[CH]OC(F)(F)F + chlorine atom, [Cl]	82.6
C-C	[CH2][N+](=O)[O-] + [CH2]C(Cl)OC(F)(F)F	91.0
C-C	[CH2]C[N+](=O)[O-] + FC(F)(F)O[CH]Cl	92.1
C-O	O=[N+]([O-])CC[CH]Cl + [O]C(F)(F)F	95.3
C-H	O=[N+]([O-])[CH]CC(Cl)OC(F)(F)F + hydrogen atom, [H]	97.8
C-H	O=[N+]([O-])CC[C](Cl)OC(F)(F)F + hydrogen atom, [H]	99.1
C-O	[O]C(Cl)CC[N+](=O)[O-] + F[C](F)F	100.9
C-H	O=[N+]([O-])C[CH]C(Cl)OC(F)(F)F + hydrogen atom, [H]	101.9
C-F	O=[N+]([O-])CCC(Cl)O[C](F)F + fluorine atom, [F]	127.3

**O=C(O)CCCCCC(F)(F)F**

bond	radicals formed	enthalpy of homolysis (kcal/mol)
C-C	[CH2]C(=O)O + [CH2]CCCC(F)(F)F	86.2
C-C	[CH2]CC(=O)O + [CH2]CCC(F)(F)F	89.7
C-C	[CH2]CCC(=O)O + [CH2]CC(F)(F)F	90.3
C-C	[CH2]CCCC(=O)O + [CH2]C(F)(F)F	93.1
C-C	O=[C]O + [CH2]CCCCC(F)(F)F	93.3
C-H	O=C(O)[CH]CCCCC(F)(F)F + hydrogen atom, [H]	94.3
C-H	O=C(O)CC[CH]CCC(F)(F)F + hydrogen atom, [H]	99.6
C-H	O=C(O)C[CH]CCCC(F)(F)F + hydrogen atom, [H]	99.8
C-H	O=C(O)CCC[CH]CC(F)(F)F + hydrogen atom, [H]	99.8
C-C	[CH2]CCCCC(=O)O + F[C](F)F	101.9
C-H	O=C(O)CCCC[CH]C(F)(F)F + hydrogen atom, [H]	102.1
C-O	O=[C]CCCCCC(F)(F)F + hydroxyl radical, [OH]	109.7
O-H	[O]C(=O)CCCCCC(F)(F)F + hydrogen atom, [H]	109.9
C-F	O=C(O)CCCCC[C](F)F + fluorine atom, [F]	127.9

**COC(=O)c1ccc(C(C)C)nc1**

bond	radicals formed	enthalpy of homolysis (kcal/mol)
C-C	C[CH]c1ccc(C(=O)OC)cn1 + methyl radical, [CH3]	76.4
C-H	COC(=O)c1ccc([C](C)C)nc1 + hydrogen atom, [H]	85.6
C-O	methyl radical, [CH3] + CC(C)c1ccc(C([O])=O)cn1	88.3
C-C	COC(=O)c1cc[c]nc1 + isopropyl radical, C[CH]C	98.6
C-H	[CH2]OC(=O)c1ccc(C(C)C)nc1 + hydrogen atom, [H]	99.3
C-O	methoxy radical, C[O] + CC(C)c1ccc([C]=O)cn1	100.8
C-H	[CH2]C(C)c1ccc(C(=O)OC)cn1 + hydrogen atom, [H]	102.2
C-H	COC(=O)c1[c]nc(C(C)C)cc1 + hydrogen atom, [H]	107.6
C-C	CO[C]=O + CC(C)c1cc[c]cn1	108.4
C-H	COC(=O)c1c[c]c(C(C)C)nc1 + hydrogen atom, [H]	113.1
C-H	COC(=O)c1[c]cc(C(C)C)nc1 + hydrogen atom, [H]	113.1

**O=CCNCC=O**

bond	radicals formed	enthalpy of homolysis (kcal/mol)
C-H	O=C[CH]NCC=O + hydrogen atom, [H]	73.5
C-C	formyl radical, [CH]=O + [CH2]NCC=O	74.4
C-N	[CH2]C=O + [NH]CC=O	74.7
C-H	O=[C]CNCC=O + hydrogen atom, [H]	87.7
N-H	O=CC[N]CC=O + hydrogen atom, [H]	96.5

**O=C(NCCl)c1cccc(Cc2ccccc2)c1**

bond	radicals formed	enthalpy of homolysis (kcal/mol)
C-Cl	[CH2]NC(=O)c1cccc(Cc2ccccc2)c1 + chlorine atom, [Cl]	77.7
C-H	O=C(NCCl)c1cccc([CH]c2ccccc2)c1 + hydrogen atom, [H]	83.7
C-C	[CH2]c1cccc(C(=O)NCCl)c1 + phenyl radical, [c]1ccccc1	91.5
C-C	O=C(NCCl)c1c[c]ccc1 + benzyl radical, [CH2]c1ccccc1	91.8
C-N	[NH]C(=O)c1cccc(Cc2ccccc2)c1 + [CH2]Cl	93.5
C-H	O=C(N[CH]Cl)c1cccc(Cc2ccccc2)c1 + hydrogen atom, [H]	94.3
C-N	O=[C]c1cccc(Cc2ccccc2)c1 + [NH]CCl	96.0
C-C	O=[C]NCCl + [c]1cccc(Cc2ccccc2)c1	102.9
N-H	O=C([N]CCl)c1cccc(Cc2ccccc2)c1 + hydrogen atom, [H]	109.1
C-H	O=C(NCCl)c1[c]c(Cc2ccccc2)ccc1 + hydrogen atom, [H]	110.4
C-H	O=C(NCCl)c1[c]ccc(Cc2ccccc2)c1 + hydrogen atom, [H]	111.3
C-H	O=C(NCCl)c1cccc(Cc2c[c]ccc2)c1 + hydrogen atom, [H]	112.7
C-H	O=C(NCCl)c1cccc(Cc2[c]cccc2)c1 + hydrogen atom, [H]	112.8
C-H	O=C(NCCl)c1c[c]cc(Cc2ccccc2)c1 + hydrogen atom, [H]	112.8
C-H	O=C(NCCl)c1cc[c]c(Cc2ccccc2)c1 + hydrogen atom, [H]	112.8
C-H	O=C(NCCl)c1cccc(Cc2cc[c]cc2)c1 + hydrogen atom, [H]	113.0